**Proton affinities, calculated (gas phase, 298.15 K, machine-learned potential, ±1.9 kJ/mol)**

C#Cc1coc(C#N)n1:

ion formed	atom	proton affinity (kJ/mol)
C#Cc1coc(C#N)[nH+]1	N	817.4
C#Cc1coc(C#[NH+])n1	N	752.2

CSCNS(C)(=O)=O:

ion formed	atom	proton affinity (kJ/mol)
C[SH+]CNS(C)(=O)=O	S	831.8
CSCNS(C)(=O)=[OH+]	O	819.5

N#Cn1nnc(Br)n1:

ion formed	atom	proton affinity (kJ/mol)
N#Cn1n[nH+]c(Br)n1	N	762.1
[NH+]#Cn1nnc(Br)n1	N	716.2
N#Cn1nnc(Br)[nH+]1	N	705.5
N#Cn1nc(Br)n[nH+]1	N	697.9

CC(O)C(=O)OCCl:

ion formed	atom	proton affinity (kJ/mol)
CC(O)C(=[OH+])OCCl	O	818.4
CC([OH2+])C(=O)OCCl	O	789.6
CC(O)C(=O)[OH+]CCl	O	743.7

CN(C)CC(N)CCl:

ion formed	atom	proton affinity (kJ/mol)
C[NH+](C)CC(N)CCl	N	982.4
CN(C)CC([NH3+])CCl	N	949.9